## Acidities, calculated (gas phase, 298.15 K, machine-learned potential, ±1.9 kJ/mol)

### CC(=O)Oc1cocn1

ion formed: atom, deprotonation enthalpy (kJ/mol)
[CH2-]C(=O)Oc1cocn1: C, 1507.1

### CC(=O)NCOC(C)=S

CC(=O)[N-]COC(C)=S: N, 1469.2
[CH2-]C(=O)NCOC(C)=S: C, 1533.8

### COC(=O)CC=[N+]=[N-]

COC(=O)[CH-]C=[N+]=[N-]: C, 1490.8

### O=NOCC(=O)CS

O=NOCC(=O)C[S-]: S, 1406.5
O=NOCC(=O)[CH-]S: C, 1440.3
O=NO[CH-]C(=O)CS: C, 1446.7

### NC(CCl)C[N+](=O)[O-]

NC([CH-][N+](=O)[O-])CCl: C, 1448.7
[NH-]C(CCl)C[N+](=O)[O-]: N, 1548.6

### N#CC1CCOC1

N#C[C-]1CCOC1: C, 1540.5

### OCCC=CCBr

[O-]CCC=CCBr: O, 1531.5

### CC(C)(N)O

CC(C)(N)[O-]: O, 1554.9
CC(C)([NH-])O: N, 1605.0

### COC(=O)C1COO1

COC(=O)[C-]1COO1: C, 1530.5

### CC1NCOCC1C=O

CC1NCOC[C-]1C=O: C, 1494.3
CC1[N-]COCC1C=O: N, 1558.0